Calculated forces (kcal/mol/Å, ±0.2) and positions (Å), distorted molecules. Atoms in the order of the SMILES, hydrogens last

**Clc1ccc(/C=C\C=C\c2cccs2)cc1**

Energy above the relaxed shape: 30.0 kcal/mol

atom	Fx (kcal/mol/Å)	Fy (kcal/mol/Å)	Fz (kcal/mol/Å)	x (Å)	y (Å)	z (Å)
Cl1	0.1	0.0	0.0	2.680	0.834	5.066
C2	-0.3	-0.6	-0.1	2.126	-0.084	3.707
C3	-0.2	0.5	-0.5	1.618	-1.361	3.905
C4	0.0	-0.4	-0.4	1.177	-2.089	2.810
C5	0.4	0.2	0.3	1.220	-1.558	1.515
C6	-0.4	9.1	3.0	0.738	-2.372	0.393
C7	13.5	-84.3	-19.8	0.055	-1.946	-0.690
C8	52.3	137.0	203.3	-0.451	-0.755	-1.092
C9	-57.6	6.2	-124.9	-1.045	-0.257	-2.082
C10	3.5	0.5	8.5	-1.579	1.052	-2.388
C11	0.0	-1.8	-1.0	-2.229	1.423	-3.541
C12	0.3	-0.6	-0.1	-2.633	2.782	-3.542
C13	0.8	-1.6	0.8	-2.282	3.428	-2.391
S14	0.4	0.0	1.2	-1.462	2.389	-1.302
C15	0.2	0.7	-0.6	1.760	-0.279	1.346
C16	0.0	-0.1	0.4	2.210	0.461	2.433
H17	0.1	0.0	0.3	1.570	-1.774	4.902
H18	0.1	-0.1	0.2	0.779	-3.084	2.959
H19	-1.6	1.0	-1.1	0.939	-3.434	0.469
H20	4.8	-17.7	2.5	-0.202	-2.685	-1.440
H21	-7.7	-52.3	-55.3	-0.314	0.130	-0.148
H22	-8.3	4.2	-16.6	-1.165	-0.999	-2.865
H23	0.1	0.3	0.5	-2.405	0.734	-4.354
H24	-0.1	0.0	-0.3	-3.158	3.258	-4.355
H25	0.1	-0.1	0.1	-2.461	4.456	-2.123
H26	-0.3	-0.1	-0.1	1.860	0.133	0.353
H27	0.0	0.0	-0.2	2.630	1.446	2.296

Bond to hydrogen, length, relaxed length, force on H away from its neighbour:
C3–H17 1.080 1.080 0.3
C4–H18 1.082 1.082 0.1
C6–H19 1.084 1.084 -1.4
C7–H20 1.084 1.084 9.2
C8–H21 1.301 1.085 -76.5
C9–H22 1.085 1.085 10.0
C11–H23 1.080 1.080 -0.6
C12–H24 1.079 1.079 0.3
C13–H25 1.077 1.077 -0.1
C15–H26 1.080 1.080 0.0
C16–H27 1.080 1.080 0.0

**C=C/C=C(\C(=O)COC)C1CCC1**

Energy above the relaxed shape: 7.7 kcal/mol

atom	Fx (kcal/mol/Å)	Fy (kcal/mol/Å)	Fz (kcal/mol/Å)	x (Å)	y (Å)	z (Å)
C1	32.7	23.6	-29.8	2.644	1.782	-2.507
C2	-19.7	-20.3	29.8	1.577	1.617	-1.759
C3	-18.7	-1.3	3.2	1.293	0.331	-1.149
C4	-5.1	-1.1	-2.1	0.270	-0.020	-0.336
C5	36.9	-71.1	59.5	-0.767	0.998	0.071
O6	-32.3	71.3	-54.2	-1.100	1.880	-0.613
C7	-0.2	3.4	10.1	-1.277	0.823	1.509
O8	7.6	-4.1	-12.2	-2.196	1.804	1.924
C9	-0.1	21.1	14.0	-1.598	3.066	2.133
C10	-7.5	7.9	-14.9	0.117	-1.422	0.212
C11	6.9	-20.6	17.8	0.957	-2.562	-0.386
C12	8.4	19.5	31.6	-0.270	-3.508	-0.153
C13	4.3	17.3	-4.8	-1.175	-2.264	-0.126
H14	-1.5	-14.5	3.4	2.875	2.777	-2.917
H15	-7.4	4.8	4.2	3.334	0.973	-2.763
H16	-3.5	14.4	-4.4	0.902	2.398	-1.494
H17	16.1	-14.4	-3.8	1.974	-0.442	-1.398
H18	-13.2	-2.7	-10.7	-0.385	0.805	2.192
H19	5.6	6.1	2.1	-1.800	-0.143	1.571
H20	-7.5	2.3	-13.3	-0.838	2.987	2.948
H21	14.9	-10.3	-7.8	-2.415	3.727	2.504
H22	-9.7	-15.2	14.8	-1.139	3.540	1.228
H23	3.8	-1.9	10.1	0.216	-1.403	1.287
H24	-17.7	8.0	-14.5	1.904	-2.842	0.145
H25	1.3	0.2	2.7	1.130	-2.422	-1.454
H26	-3.1	-21.9	-20.6	-0.498	-4.234	-0.878
H27	2.1	5.6	-14.1	-0.238	-3.978	0.852
H28	1.8	-3.7	8.5	-1.530	-1.996	-1.135
H29	4.8	-2.5	-4.5	-2.009	-2.215	0.584

Bond to hydrogen, length, relaxed length, force on H away from its neighbour:
C1–H14 1.101 1.079 -14.7
C1–H15 1.094 1.082 -9.2
C2–H16 1.066 1.079 11.7
C3–H17 1.060 1.085 21.7
C7–H18 1.124 1.100 -16.9
C7–H19 1.100 1.090 -7.9
C9–H20 1.117 1.095 -15.0
C9–H21 1.114 1.086 -19.6
C9–H22 1.120 1.088 -22.4
C10–H23 1.080 1.094 10.4
C11–H24 1.121 1.086 -23.8
C11–H25 1.091 1.090 -2.4
C12–H26 1.051 1.087 30.0
C12–H27 1.110 1.089 -15.1
C13–H28 1.103 1.090 -9.3
C13–H29 1.096 1.088 -6.7

**CC(=O)N[C@@H]1CC[C@H](O)C1**

Energy above the relaxed shape: 103.2 kcal/mol

atom	Fx (kcal/mol/Å)	Fy (kcal/mol/Å)	Fz (kcal/mol/Å)	x (Å)	y (Å)	z (Å)
C1	-97.4	15.7	-77.9	-2.156	-0.431	2.582
C2	129.0	232.9	41.8	-1.388	-0.166	1.377
O3	-69.9	-93.6	-4.7	-0.801	1.103	1.339
N4	-47.5	-123.7	0.6	-0.830	-0.997	0.601
C5	63.8	-98.4	-56.6	0.118	-0.864	-0.448
C6	-54.1	-7.2	67.1	1.605	-0.429	-0.091
C7	105.2	29.4	55.6	1.965	0.294	-1.353
C8	98.2	7.1	-92.8	0.719	1.100	-1.677
O9	-47.9	-3.4	62.7	0.646	2.215	-0.892
C10	-56.0	165.5	257.0	-0.232	-0.012	-1.613
H11	25.8	-27.7	7.8	-3.077	0.254	2.446
H12	41.3	14.5	53.3	-1.742	-0.106	3.446
H13	-12.2	-28.6	15.5	-2.489	-1.431	2.550
H14	31.0	8.6	-32.7	-1.273	-1.908	0.871
H15	-10.4	42.7	43.2	0.228	-1.937	-0.994
H16	30.8	-27.7	-38.3	1.362	0.275	0.826
H17	-13.0	29.3	-4.0	2.221	-1.333	0.192
H18	-54.1	-24.2	-26.2	2.955	0.934	-1.059
H19	-10.8	6.0	-16.1	2.329	-0.473	-2.035
H20	-27.5	-6.2	38.4	0.962	1.443	-2.770
H21	21.9	12.9	-41.0	0.150	1.948	-0.022
H22	-43.1	-118.4	-233.4	-0.402	-0.358	-2.420
H23	-3.3	-5.8	-19.4	-1.158	0.483	-1.242

Bond to hydrogen, length, relaxed length, force on H away from its neighbour:
C1–H11 1.156 1.087 -37.9
C1–H12 1.012 1.087 67.1
C1–H13 1.054 1.086 30.5
N4–H14 1.048 1.003 -29.0
C5–H15 1.209 1.089 -58.4
C6–H16 1.181 1.089 -52.6
C6–H17 1.130 1.089 -31.5
C7–H18 1.215 1.088 -63.2
C7–H19 1.089 1.093 2.2
C8–H20 1.171 1.089 -43.4
O9–H21 1.036 0.969 -48.2
C10–H22 0.894 1.089 264.6
C10–H23 1.114 1.088 -6.3